## Geometry (computed, gas phase, Å, at the energy minimum)

25
C11H11ClO2
H -2.79 0.59 2.14
C 2.36 -2.61 -3.47
H 2.73 -3.50 -2.97
C 0.92 -0.80 -0.63
H -2.07 2.25 3.83
C -0.93 0.51 1.03
H 2.35 -0.42 0.91
C -1.93 1.20 1.89
H 1.82 -2.86 -4.36
H -0.48 2.47 2.99
H -3.26 2.97 1.72
H -1.64 3.16 0.90
Cl -2.94 0.15 -0.75
H -0.72 -1.05 -1.99
C -1.30 -0.01 -0.21
C 0.40 0.35 1.42
O 1.42 -1.93 -2.62
C -1.52 2.22 2.90
C 1.93 -1.49 -1.47
C -0.40 -0.66 -1.04
O 3.09 -1.65 -1.15
C -2.23 2.66 1.65
H 3.20 -1.96 -3.70
H 0.71 0.73 2.38
C 1.32 -0.29 0.61

Structure: COC(=O)c1ccc(C2CC2)c(Cl)c1